Bond strengths of Cc1ccnc(CO)c1C(=O)O, calculated (isolated molecules, 298.15 K, ±2 kJ/mol)

bond: radicals formed; bond dissociation enthalpy (kJ/mol)
C-C: methyl radical ([CH3]) + O=C(O)c1[c]ccnc1CO; 428.2
C-C: Cc1ccn[c]c1C(=O)O + [CH2]O; 400.6
C-O: [CH2]c1nccc(C)c1C(=O)O + hydroxyl radical ([OH]); 358.1
C-C: Cc1[c]c(CO)ncc1 + O=[C]O; 429.6
C-O: Cc1ccnc(CO)c1[C]=O + hydroxyl radical ([OH]); 445.3
C-H: [CH2]c1ccnc(CO)c1C(=O)O + hydrogen atom ([H]); 383.3
C-H: Cc1[c]cnc(CO)c1C(=O)O + hydrogen atom ([H]); 477.9
C-H: Cc1c[c]nc(CO)c1C(=O)O + hydrogen atom ([H]); 453.0
C-H: Cc1ccnc([CH]O)c1C(=O)O + hydrogen atom ([H]); 331.1
O-H: Cc1ccnc(C[O])c1C(=O)O + hydrogen atom ([H]); 449.6
O-H: Cc1ccnc(CO)c1C([O])=O + hydrogen atom ([H]); 453.2